**Calculated proton affinities (isolated molecules, 298.15 K, ±1.9 kJ/mol)**

COC(=O)c1ncon1

ion formed	atom	proton affinity (kJ/mol)
COC(=O)c1noc[nH+]1	N	831
COC(=[OH+])c1ncon1	O	812
COC(=O)c1nco[nH+]1	N	803
C[OH+]C(=O)c1ncon1	O	732

N#CCCC(=O)S

ion formed	atom	proton affinity (kJ/mol)
[NH+]#CCCC(=O)S	N	806
N#CCCC(=[OH+])S	O	793
N#CCCC(=O)[SH2+]	S	736

CC(=S)CCl

ion formed	atom	proton affinity (kJ/mol)
CC(=[SH+])CCl	S	809

C#CCCC(=N)OC

ion formed	atom	proton affinity (kJ/mol)
C#CCCC(=[NH2+])OC	N	950
C#CCCC(=N)[OH+]C	O	791

N#Cc1cncc(F)c1

ion formed	atom	proton affinity (kJ/mol)
N#Cc1c[nH+]cc(F)c1	N	849
[NH+]#Cc1cncc(F)c1	N	773

COCC1C=N1

ion formed	atom	proton affinity (kJ/mol)
COCC1C=[NH+]1	N	843
C[OH+]CC1C=N1	O	825

C=CC(F)SC#N

ion formed	atom	proton affinity (kJ/mol)
C=CC(F)SC#[NH+]	N	793
C=CC(F)[SH+]C#N	S	680

CC(=O)C1CCCC1C

ion formed	atom	proton affinity (kJ/mol)
CC(=[OH+])C1CCCC1C	O	847